Pair of linked rings of single atoms of C and H, C12H12, calculated

Start (Å):
C (2.27, 0.04, 0.16); C (1.81, 1.02, 0.13); C (1.10, 1.73, 0.00); C (0.06, 2.22, 0.12); C (-1.18, 1.98, 0.01); C (-1.92, 1.08, -0.05); C (-2.06, 0.02, -0.11); C (-1.85, -1.06, 0.06); C (-1.03, -2.01, 0.03); C (0.03, -2.01, 0.01); C (0.98, -1.87, -0.00); C (1.91, -1.11, -0.05); H (4.47, -0.02, -0.02); H (4.05, -0.03, 1.08); H (3.45, -0.03, 1.84); H (2.32, 0.07, 2.12); H (1.10, 0.18, 1.96); H (0.39, 0.01, 1.03); H (0.14, -0.01, 0.10); H (0.26, 0.02, -0.99); H (1.09, 0.01, -2.01); H (2.18, -0.10, -2.14); H (3.37, -0.01, -1.93); H (4.14, 0.07, -1.11)

Relaxed: C12 and 6 H2
Energy released: 846 kcal/mol, ±2%

Relaxed positions (Å):
C (2.28, 0.22, 0.08); C (1.96, 1.40, 0.05); C (0.98, 2.36, -0.04); C (-0.20, 2.67, -0.15); C (-1.52, 2.31, -0.26); C (-2.38, 1.43, -0.33); C (-2.72, 0.10, -0.35); C (-2.39, -1.07, -0.31); C (-1.42, -2.04, -0.23); C (-0.24, -2.35, -0.12); C (1.08, -1.98, -0.01); C (1.94, -1.11, 0.06); H (5.22, 0.21, -1.09); H (4.85, 0.04, 1.85); H (5.08, -0.50, 2.30); H (2.35, -0.50, 3.23); H (1.96, -0.68, 3.84); H (-0.15, 0.10, 2.22); H (-0.79, 0.27, 1.87); H (-0.43, 0.23, -2.22); H (0.27, 0.09, -2.44); H (2.81, -0.53, -3.50); H (2.99, -0.05, -2.96); H (5.58, -0.42, -1.25)